Distorted molecules, computed positions (Å), relaxed positions (Å), forces (meV/Å, ±9) and work on the way back, half of force times distance (meV). Atoms in the order of the SMILES, hydrogens last

C[S@@](=O)CCC1CC1:

atom x y z x0 y0 z0 Fx Fy Fz work
C1 1.736 -2.633 -0.399 1.816 -2.645 -0.333 1352 -1432 4752 219
S2 0.828 -1.223 -0.786 0.871 -1.180 -0.762 1496 2348 -14 82
O3 -0.336 -1.678 -1.510 -0.320 -1.649 -1.517 -1934 -686 -861 -22
C4 0.328 -0.750 0.863 0.296 -0.831 0.919 -759 -2901 2807 208
C5 -0.808 0.243 0.954 -0.824 0.202 0.889 453 -1107 -5324 192
C6 -0.467 1.544 0.321 -0.393 1.549 0.380 3590 -534 3844 245
C7 -0.407 1.767 -1.106 -0.441 1.833 -1.097 -3574 -1046 600 29
C8 -1.418 2.475 -0.141 -1.431 2.483 -0.171 -1795 3230 -1265 44
H9 1.041 -3.420 0.156 1.145 -3.372 0.119 1508 1404 -1412 138
H10 2.670 -2.384 0.330 2.619 -2.372 0.350 -2352 -254 -1294 46
H11 2.259 -2.971 -1.242 2.229 -3.039 -1.257 46 -804 -1439 37
H12 -0.052 -1.795 1.372 -0.056 -1.776 1.336 865 2302 -1062 39
H13 1.191 -0.420 1.467 1.160 -0.481 1.486 -60 -166 -523 1
H14 -1.615 -0.189 0.345 -1.629 -0.184 0.260 -13 -47 -126 5
H15 -1.242 0.311 1.845 -1.225 0.294 1.902 -1097 444 4089 103
H16 0.394 2.018 0.892 0.419 2.013 0.927 -916 -475 -776 -24
H17 0.318 2.341 -1.458 0.337 2.451 -1.519 3061 2285 -1450 199
H18 -0.807 1.049 -1.797 -0.798 1.040 -1.738 -215 -229 34 1
H19 -2.454 2.151 -0.234 -2.450 2.125 -0.201 270 38 -2 0
H20 -1.337 3.617 0.095 -1.325 3.539 0.028 74 -2372 -579 112

Sum of the work: 1656 meV. Energy above the relaxed shape: 1688 meV

CC(=O)COCOCc1ccc([N+](=O)[O-])cc1:

atom x y z x0 y0 z0 Fx Fy Fz work
C1 -1.381 -2.882 -0.476 -1.308 -2.908 -0.503 3962 -1342 -2795 200
C2 -0.131 -2.560 0.386 -0.116 -2.640 0.373 -125 -3170 -2008 139
O3 -0.132 -2.050 1.457 -0.197 -2.060 1.430 -438 1040 1026 -5
C4 1.173 -3.211 -0.168 1.209 -3.182 -0.147 -450 5545 -2692 44
O5 2.278 -2.569 0.410 2.337 -2.518 0.362 1429 2237 -1629 138
C6 2.728 -1.454 -0.441 2.717 -1.435 -0.445 -3153 -1881 -1261 2
O7 1.702 -0.471 -0.640 1.722 -0.463 -0.567 1500 -399 1134 55
C8 1.631 0.362 0.542 1.574 0.322 0.619 -3646 -2216 1079 190
C9 0.362 1.181 0.405 0.413 1.248 0.414 1654 2565 -1482 121
C10 0.448 2.209 -0.519 0.476 2.231 -0.576 1135 369 -1558 64
C11 -0.625 3.111 -0.773 -0.590 3.093 -0.785 3323 46 -1693 68
C12 -1.662 2.992 0.000 -1.714 2.955 0.016 -4125 -822 3591 151
N13 -2.916 3.907 -0.183 -2.845 3.868 -0.193 3079 -5305 2911 198
O14 -3.864 3.678 0.515 -3.832 3.722 0.513 -1341 377 694 -14
O15 -2.775 4.627 -1.065 -2.732 4.721 -1.061 -584 4543 -4210 193
C16 -1.733 1.986 1.039 -1.809 1.990 1.004 -6868 5924 -2119 310
C17 -0.811 1.170 1.187 -0.733 1.130 1.195 7488 -7445 1978 449
H18 -1.369 -3.931 -1.009 -1.279 -3.920 -0.906 372 1716 1451 101
H19 -1.247 -2.221 -1.357 -1.269 -2.218 -1.347 -753 75 574 11
H20 -2.218 -2.798 0.076 -2.226 -2.748 0.053 -2960 714 1476 13
H21 1.202 -3.139 -1.337 1.203 -3.166 -1.242 -127 -361 2008 100
H22 1.328 -4.116 0.176 1.268 -4.226 0.172 -334 -5020 1247 284
H23 2.971 -1.818 -1.465 2.917 -1.775 -1.463 -261 8 718 8
H24 3.566 -1.073 0.007 3.617 -1.029 0.016 1959 1053 1319 79
H25 1.412 -0.256 1.441 1.399 -0.327 1.476 526 -197 -554 -6
H26 2.521 0.868 0.761 2.495 0.891 0.779 1257 1195 -323 -6
H27 1.386 2.352 -1.158 1.363 2.315 -1.188 -1381 -397 1041 8
H28 -0.512 3.860 -1.540 -0.564 3.861 -1.542 -206 57 21 5
H29 -2.670 1.864 1.554 -2.707 1.919 1.598 -112 372 276 18
H30 -0.759 0.331 1.912 -0.789 0.353 1.943 -819 719 -221 17

Sum of the work: 2935 meV. Energy above the relaxed shape: 2833 meV

COC(=O)/C=C\C(=O)OCO:

atom x y z x0 y0 z0 Fx Fy Fz work
C1 1.406 0.924 3.122 1.406 0.924 3.122 69 -2424 26 0
O2 1.682 1.338 1.778 1.682 1.338 1.778 -9 -74 146 0
C3 0.804 0.888 0.872 0.804 0.888 0.872 -29 -12 -33 0
O4 -0.146 0.195 1.141 -0.146 0.195 1.141 -1 3 -7 0
C5 1.157 1.361 -0.485 1.157 1.361 -0.485 1 -5 19 0
C6 0.484 0.957 -1.561 0.484 0.957 -1.561 21 13 -18 0
C7 -0.686 0.032 -1.516 -0.686 0.032 -1.516 -64 2 -6 0
O8 -1.827 0.412 -1.628 -1.827 0.412 -1.628 37 -7 6 0
O9 -0.321 -1.245 -1.420 -0.321 -1.245 -1.420 9 -15 3 0
C10 -1.434 -2.149 -1.250 -1.434 -2.149 -1.250 -30 35 18 0
O11 -2.205 -2.257 -2.387 -2.205 -2.257 -2.387 -19 41 -16 0
H12 2.188 1.363 3.728 2.188 1.363 3.728 46 -71 12 0
H13 1.429 -0.269 3.198 1.427 -0.160 3.192 -59 2682 -145 147
H14 0.429 1.283 3.432 0.429 1.283 3.432 -20 -104 -6 0
H15 1.978 2.058 -0.568 1.978 2.058 -0.568 5 5 -4 0
H16 0.741 1.335 -2.541 0.741 1.335 -2.541 -5 -5 10 0
H17 -2.000 -1.791 -0.390 -2.000 -1.791 -0.390 13 -6 -12 0
H18 -0.977 -3.110 -1.056 -0.977 -3.110 -1.056 15 -19 2 0
H19 -2.695 -1.431 -2.466 -2.695 -1.431 -2.466 22 -39 7 0

Sum of the work: 147 meV. Energy above the relaxed shape: 162 meV

C=CC[C@@H](C=O)/C=C/c1ccc(C(F)(F)F)cc1:

atom x y z x0 y0 z0 Fx Fy Fz work
C1 -3.580 -2.938 -1.132 -3.558 -3.040 -1.152 7828 -2436 1008 200
C2 -2.804 -2.257 -0.265 -2.877 -2.241 -0.331 -1182 2134 -865 89
C3 -3.345 -0.906 0.379 -3.463 -1.043 0.346 -5157 -4554 -1164 635
C4 -2.798 0.416 -0.067 -2.790 0.254 -0.108 5104 -8585 4197 630
C5 -3.507 1.400 0.466 -3.473 1.472 0.486 5677 8805 -5034 363
O6 -4.157 1.524 1.358 -4.327 1.429 1.335 -6582 114 7678 466
C7 -1.290 0.207 0.393 -1.339 0.318 0.273 631 5082 -15772 1213
C8 -0.178 0.490 -0.684 -0.345 0.553 -0.590 -9611 -1194 2854 899
C9 1.128 0.454 -0.284 1.082 0.628 -0.257 -4538 1219 7087 306
C10 2.057 0.504 -1.053 2.024 0.496 -1.282 9575 -71 -12856 1314
C11 3.491 0.660 -0.762 3.383 0.532 -1.013 -5373 -2616 -17001 2591
C12 3.963 0.749 0.300 3.821 0.711 0.294 -3040 2468 15902 121
C13 5.313 0.886 0.537 5.293 0.780 0.566 4488 -687 3331 40
F14 5.781 0.665 1.923 5.576 0.628 1.863 -1432 928 -3091 222
F15 5.951 1.954 0.072 5.813 1.956 0.187 -481 143 626 69
F16 5.729 -0.136 -0.137 5.964 -0.167 -0.102 3248 -2167 -906 399
C17 2.801 0.750 1.308 2.900 0.861 1.326 11134 2412 3917 720
C18 1.598 0.782 1.068 1.542 0.822 1.050 -7322 -1969 -3425 196
H19 -3.139 -3.798 -1.712 -3.090 -3.891 -1.626 58 712 1026 12
H20 -4.479 -2.883 -1.439 -4.605 -2.866 -1.363 -6554 1632 -1308 377
H21 -1.742 -2.497 -0.138 -1.829 -2.446 -0.144 -550 -38 9 23
H22 -4.618 -0.962 0.146 -4.532 -0.981 0.145 3249 363 -61 136
H23 -3.546 -1.199 1.393 -3.353 -1.125 1.430 1026 1014 1163 158
H24 -2.893 0.374 -1.023 -2.864 0.356 -1.196 48 336 -6233 537
H25 -2.971 2.451 -0.032 -3.111 2.440 0.096 -1519 -1328 451 142
H26 -1.130 0.049 1.269 -1.123 0.158 1.325 1994 -1917 10256 190
H27 -0.673 0.694 -1.733 -0.588 0.666 -1.642 1793 -464 2081 177
H28 1.903 0.440 -2.330 1.683 0.352 -2.299 133 39 3819 43
H29 4.165 0.459 -1.651 4.102 0.418 -1.813 -1011 842 712 -43
H30 3.111 1.108 2.304 3.245 1.010 2.338 -64 -688 -290 24
H31 0.891 0.882 1.798 0.837 0.959 1.856 -1571 471 1889 115

Sum of the work: 12368 meV. Energy above the relaxed shape: 11952 meV